## Conformers of O=C(Cc1ncno1)N[C@@H]1CC[C@H]2CSCC[C@@H]21 (computed, isolated molecules, atoms numbered as in the SMILES, hydrogens last, ±0.4 kJ/mol)

conformer	shape	ΔE (kJ/mol)
1	O1-C2-C3-C4 -129°; C2-C3-C4-N5 -63°; O1-C2-N9-C10 12°; C2-N9-C10-C11 -153°; C12 on C13 equatorial; C10 on C18 equatorial; hydrogen bond N9-H···N5 2.19 Å	0.00
2	O1-C2-C3-C4 155°; C2-C3-C4-N5 47°; O1-C2-N9-C10 -1°; C2-N9-C10-C11 -152°; C12 on C13 equatorial; C10 on C18 equatorial; hydrogen bond N9-H···N5 2.07 Å	0.88
3	O1-C2-C3-C4 162°; C2-C3-C4-N5 35°; O1-C2-N9-C10 1°; C2-N9-C10-C11 -152°; C12 on C13 equatorial; C10 on C18 equatorial; hydrogen bond N9-H···N5 2.03 Å	0.92
4	O1-C2-C3-C4 57°; C2-C3-C4-N5 77°; O1-C2-N9-C10 -2°; C2-N9-C10-C11 -152°; C12 on C13 equatorial; C10 on C18 equatorial	14.44
5	O1-C2-C3-C4 -153°; C2-C3-C4-N5 105°; O1-C2-N9-C10 0°; C2-N9-C10-C11 56°; C12 on C13 equatorial; C10 on C18 equatorial	16.37